Relaxed molecules, computed positions (nm). Atoms in no particular order

Positions:
C1 0.0915 -0.0176 -0.1364
H2 -0.0352 0.1266 0.2335
H3 0.1953 -0.1745 -0.2351
C4 0.1790 -0.1182 -0.1445
O5 0.0155 0.0190 -0.2442
C6 0.0613 0.0661 -0.0172
C7 -0.0930 -0.1022 0.0898
H8 -0.2067 0.1258 0.1928
H9 -0.0986 0.2430 0.1171
H10 -0.0748 -0.1744 0.0102
C11 -0.1067 0.1401 0.1521
H12 -0.1932 -0.1196 0.1291
H13 0.0354 -0.0388 -0.3184
H14 -0.1510 0.0577 -0.0403
H15 -0.0214 -0.1220 0.1698
H16 0.1361 0.0473 0.0599
H17 0.0696 0.1708 -0.0472
Cl18 0.2756 -0.1702 -0.0112
C19 -0.0788 0.0410 0.0400

SMILES: CC(C)C/C(O)=C\Cl

Positions:
H1 0.0719 0.0591 0.1286
C2 0.1066 0.0559 -0.1394
H3 -0.1045 0.0839 0.1328
H4 -0.0419 -0.1491 0.1879
S5 -0.1356 0.1692 -0.1352
C6 -0.0228 0.0359 0.0795
O7 0.2020 0.0005 -0.0902
F8 -0.1611 -0.1498 0.0265
H9 0.0391 -0.1661 0.0304
C10 -0.0180 0.0862 -0.0614
H11 0.1045 0.0892 -0.2442
C12 -0.0402 -0.1150 0.0846

SMILES: O=CC(=S)CCF

Positions:
H1 -0.1292 -0.1494 0.1477
C2 0.0632 -0.1166 -0.1116
N3 -0.1261 0.0379 0.0571
O4 -0.3005 0.0502 -0.0903
H5 0.0501 0.2460 0.3666
H6 -0.1235 -0.0532 -0.2007
O7 -0.1766 0.0285 0.3272
C8 0.1991 -0.1393 -0.1329
C9 -0.1124 -0.1055 0.0498
H10 0.2165 -0.0548 -0.4609
H11 -0.0245 -0.0152 -0.4211
C12 0.1739 -0.0722 -0.3631
C13 -0.0180 -0.0718 -0.2152
H14 0.0635 0.0798 0.1324
H15 -0.0224 0.1434 0.4935
H16 0.1117 0.0838 0.3936
C17 0.2539 -0.1172 -0.2584
H18 0.2594 -0.1746 -0.0505
H19 0.3591 -0.1354 -0.2743
C20 0.0212 0.1446 0.3941
H21 -0.1864 -0.1420 -0.0211
C22 -0.0765 0.0878 0.2948
C23 0.0387 -0.0500 -0.3406
H24 -0.2231 0.2109 0.0062
C25 -0.2229 0.1027 -0.0132
O26 0.0192 -0.1432 0.0157
C27 -0.0406 0.1090 0.1482
H28 -0.0466 0.2159 0.1272

SMILES: CC(=O)CN(C=O)COc1ccccc1

Positions:
H1 -0.0657 0.3255 0.3201
C2 0.0480 -0.2103 -0.0754
C3 -0.1254 0.0912 0.1568
O4 -0.2722 0.3009 0.1321
C5 -0.0155 -0.2350 -0.1967
C6 -0.0315 0.3435 0.2186
C7 -0.0710 -0.0002 0.0760
C8 -0.0686 -0.1418 0.1136
H9 -0.0404 0.4491 0.1942
H10 0.0705 0.3092 0.2038
H11 0.0075 -0.2291 -0.4095
H12 0.3437 -0.1127 -0.2053
C13 0.1799 -0.1661 -0.0776
O14 -0.0818 0.2704 -0.0254
H15 -0.1173 -0.2709 -0.1991
S16 -0.1378 0.2592 0.1059
H17 0.2335 -0.1476 0.0143
C18 0.0552 -0.2120 -0.3139
C19 0.2412 -0.1473 -0.2009
H20 -0.1701 0.0678 0.2525
N21 -0.0174 -0.2372 0.0463
H22 -0.1163 -0.1680 0.2077
H23 -0.0298 0.0304 -0.0194
N24 0.1816 -0.1691 -0.3183

SMILES: CS(=O)(=O)/C=C/C=N\c1ccncc1

Positions:
C1 0.2614 0.0844 0.0366
H2 -0.1596 -0.2132 0.1512
H3 -0.0999 0.1076 -0.1884
H4 -0.2479 -0.0894 -0.1149
H5 0.1900 0.2449 0.2467
H6 -0.2512 -0.3459 0.1302
C7 -0.0378 0.0835 -0.1032
H8 -0.0688 -0.3236 -0.0373
C9 -0.0523 -0.0489 -0.0425
O10 0.0409 0.3006 -0.1184
N11 -0.2278 -0.2563 0.0899
H12 -0.1184 -0.1538 -0.2143
H13 0.3267 0.0906 0.1235
C14 0.1196 0.2455 0.1647
H15 0.2317 -0.0192 0.0222
H16 0.1026 0.3585 -0.0727
O17 0.0098 -0.0851 0.0563
C18 0.0437 0.1798 -0.0565
C19 -0.1515 -0.1407 -0.1108
C20 -0.1667 -0.2746 -0.0415
C21 0.1402 0.1703 0.0562
H22 -0.2326 -0.3376 -0.1012
H23 0.0306 0.3061 0.1754
H24 0.3172 0.1166 -0.0515

SMILES: C=C(C)/C(O)=C\C(=O)CCN

Positions:
C1 0.0617 -0.1123 -0.0025
H2 -0.1635 0.0777 -0.1599
H3 0.0401 0.1862 0.1008
C4 -0.0472 -0.0259 -0.0159
C5 -0.0309 -0.2043 0.1999
H6 0.1978 0.1270 -0.0855
N7 -0.0163 -0.3704 0.3984
H8 -0.0526 0.2928 -0.1408
H9 -0.2320 0.0367 0.0735
C10 -0.0228 -0.2962 0.3097
H11 -0.2185 -0.1207 0.2631
C12 -0.0009 0.2146 -0.0855
H13 0.1409 -0.1116 -0.0760
C14 0.0702 -0.2010 0.1040
O15 -0.0010 0.2552 0.0482
C16 0.1301 0.1759 -0.1558
H17 0.0101 0.1148 -0.3285
C18 -0.1474 -0.0302 0.0819
C19 -0.1403 -0.1181 0.1886
H20 0.1545 -0.2680 0.1130
H21 0.1842 0.2534 -0.2095
H22 0.0950 -0.0233 -0.2588
C23 0.0485 0.0722 -0.2361
C24 -0.0600 0.0751 -0.1261

SMILES: N#Cc1ccc([C@@H]2CC[C@@H]2O)cc1

Positions:
C1 -0.0792 0.1614 -0.0257
C2 0.1581 0.1298 0.0204
H3 0.0247 -0.4947 -0.1234
C4 -0.0390 -0.4132 -0.0926
H5 0.1460 0.0764 0.1154
Cl6 -0.0614 -0.1707 0.1819
C7 0.0458 0.3373 0.0744
H8 -0.1458 -0.4263 -0.1037
H9 -0.1795 -0.2056 -0.0177
H10 0.1184 -0.2868 -0.0303
H11 0.0341 0.3145 0.1811
O12 -0.0299 -0.0718 -0.0609
C13 -0.1170 0.0351 -0.0486
H14 -0.0356 0.4026 0.0438
C15 0.0118 -0.3011 -0.0424
H16 0.2482 0.1906 0.0256
H17 -0.2213 0.0120 -0.0658
C18 -0.0735 -0.1875 0.0007
N19 0.0460 0.2177 -0.0079
H20 -0.1600 0.2335 -0.0260
H21 0.1694 0.0568 -0.0588
H22 0.1397 0.3904 0.0605

SMILES: C=C[C@@H](Cl)O/C=C\N(C)C

Positions:
C1 0.3888 0.3841 -0.0439
H2 -0.1648 -0.5497 -0.0629
H3 0.3450 0.0281 -0.1638
C4 -0.2252 -0.1298 0.0652
C5 -0.3030 0.0550 0.1989
H6 0.4051 0.4860 -0.0116
H7 0.0305 0.2481 0.0961
N8 -0.2513 -0.2594 0.0172
H9 0.1975 0.3705 0.0493
C10 -0.2336 -0.4725 -0.0966
H11 -0.3780 0.0987 0.2634
C12 -0.0910 0.0703 0.0840
C13 0.0287 0.1486 0.0531
C14 -0.1103 -0.0587 0.0328
C15 0.2718 0.3186 -0.0095
C16 -0.3219 -0.0725 0.1486
O17 -0.0650 -0.3044 -0.1070
H18 -0.3312 -0.4892 -0.0517
C19 -0.1881 0.1265 0.1670
C20 0.1327 0.1077 -0.0213
H21 -0.4113 -0.1283 0.1737
N22 0.4871 0.3295 -0.1167
H23 0.1318 0.0080 -0.0639
H24 0.5474 0.1602 -0.2161
H25 -0.2419 -0.4805 -0.2047
C26 0.4679 0.2039 -0.1571
H27 -0.1734 0.2261 0.2066
H28 -0.0377 -0.1048 -0.0317
C29 -0.1736 -0.3379 -0.0638
C30 0.2519 0.1868 -0.0518
C31 0.3542 0.1297 -0.1279
H32 -0.3388 -0.2991 0.0464

SMILES: CC(=O)Nc1cccc(/C=C/c2ccncc2)c1